# Reaction enthalpies from bond strengths (calculated, gas phase, 298.15 K, bond dissociation enthalpies in kJ/mol, from a machine-learned potential, ±2 kJ/mol)

CC(=O)OCOC(=O)C(O)C(C)(C)C + [H][H] (hydrogen) -> CC(=O)OCO + CC(C)(C)C(O)C=O
Broken: O-C in CC(=O)OCOC(=O)C(O)C(C)(C)C 406.0, H-H in [H][H] (hydrogen) 435.4
Formed: O-H in CC(=O)OCO 449.6, C-H in CC(C)(C)C(O)C=O 379.1
ΔH = 841.4 - 828.7 = 12.7 kJ/mol